## Isomers of C3H2ClN3OS2, calculated (gas phase, 298.15 K, from a machine-learned potential, ±0.2 kcal/mol)

isomer,ΔH relative to the lowest isomer listed (kcal/mol)
O/N=C(\Cl)c1nsnc1S,0.0
O/N=C(/Cl)c1nsnc1S,5.5